## Electron affinities of radicals (calculated, gas phase, 298.15 K, ±0.6 kcal/mol)

| radical | anion | electron affinity (kcal/mol) |
| --- | --- | --- |
| C1=Nc2cc3cnccc3cc2[N]1 | c1cc2cc3[n-]cnc3cc2cn1 | 76.5 |